Conformers (calculated, isolated molecules, atoms numbered as in the SMILES, hydrogens last, ±0.4 kJ/mol)

N#C[C@@H](O)C(=O)CCF

conformer	shape	ΔE (kJ/mol)
1	C2-C3-O4-H11 122°; C2-C3-C5-O6 -127°; C3-C5-C7-C8 147°; C5-C7-C8-F9 -67°; hydrogen bond O4-H···O6 2.00 Å	0.0
2	C2-C3-O4-H11 116°; C2-C3-C5-O6 -122°; C3-C5-C7-C8 105°; C5-C7-C8-F9 -62°; hydrogen bond O4-H···O6 2.01 Å	0.0
3	C2-C3-O4-H11 119°; C2-C3-C5-O6 -125°; C3-C5-C7-C8 37°; C5-C7-C8-F9 56°; hydrogen bond O4-H···O6 1.98 Å	1.2
4	C2-C3-O4-H11 113°; C2-C3-C5-O6 -120°; C3-C5-C7-C8 180°; C5-C7-C8-F9 -178°; hydrogen bond O4-H···O6 1.99 Å	3.1
5	C2-C3-O4-H11 112°; C2-C3-C5-O6 -119°; C3-C5-C7-C8 -161°; C5-C7-C8-F9 69°; hydrogen bond O4-H···O6 2.00 Å	4.0

15
N#C[C@@H](O)C(=O)CCF conformer 1, 0.0 kJ/mol
N 1.1315 1.0578 2.8609
C 1.2872 0.3905 1.9300
C 1.4292 -0.4253 0.7084
O 1.9879 -1.6669 0.9794
C 0.0486 -0.5727 0.0528
O -0.3448 -1.6853 -0.1968
C -0.7392 0.6786 -0.2332
C -1.5865 0.5321 -1.4724
F -0.7467 0.4402 -2.5725
H 2.0556 0.1413 0.0096
H 1.3387 -2.3157 0.6691
H -1.3772 0.8633 0.6351
H -0.0719 1.5358 -0.3236
H -2.1861 -0.3743 -1.4342
H -2.2263 1.4005 -1.6127

15
N#C[C@@H](O)C(=O)CCF conformer 2, 0.0 kJ/mol
N -2.2211 0.2323 -2.3860
C -1.2318 0.5560 -1.8832
C 0.0229 0.9211 -1.1941
O 0.3584 2.2522 -1.4017
C -0.1406 0.6207 0.3014
O 0.0149 1.5232 1.0877
C -0.4274 -0.7966 0.7227
C 0.8218 -1.4040 1.3262
F 1.8178 -1.4249 0.3575
H 0.8097 0.2566 -1.5674
H 0.3248 2.6694 -0.5281
H -0.7650 -1.3967 -0.1205
H -1.2124 -0.7741 1.4782
H 0.6450 -2.4280 1.6462
H 1.1832 -0.8073 2.1612

15
N#C[C@@H](O)C(=O)CCF conformer 3, 1.2 kJ/mol
N 1.2561 -1.3438 2.1803
C 1.1557 -0.4071 1.5102
C 0.9596 0.7484 0.6120
O 2.0972 1.5411 0.5350
C 0.5693 0.2224 -0.7834
O 1.2422 0.5754 -1.7200
C -0.6007 -0.7164 -0.9203
C -1.7554 -0.4021 0.0030
F -2.1567 0.9115 -0.2051
H 0.1128 1.3263 0.9957
H 2.3660 1.5181 -0.3960
H -0.9160 -0.6960 -1.9610
H -0.2401 -1.7236 -0.6938
H -1.4877 -0.5047 1.0536
H -2.6026 -1.0496 -0.2102

15
N#C[C@@H](O)C(=O)CCF conformer 4, 3.1 kJ/mol
N -2.1653 -1.3952 1.9341
C -1.1606 -1.5036 1.3725
C 0.1227 -1.5805 0.6458
O 0.2741 -2.7939 -0.0126
C 0.1931 -0.4081 -0.3516
O 0.3061 -0.6738 -1.5253
C 0.1355 0.9883 0.1876
C 0.2212 2.0202 -0.9141
F 0.1987 3.2776 -0.3366
H 0.9225 -1.4460 1.3803
H 0.2609 -2.5823 -0.9580
H 0.9568 1.1214 0.8959
H -0.7875 1.1106 0.7580
H 1.1446 1.9222 -1.4803
H -0.6227 1.9431 -1.5957

N#C[C@@H](O)C(=O)CO

conformer	shape	ΔE (kJ/mol)
1	C2-C3-O4-H10 115°; C2-C3-C5-O6 -122°; C3-C5-C7-O8 11°; C5-C7-O8-H13 -86°; hydrogen bond O4-H···O6 1.99 Å	0.0
2	C2-C3-O4-H10 117°; C2-C3-C5-O6 -124°; C3-C5-C7-O8 176°; C5-C7-O8-H13 4°; hydrogen bond O4-H···O6 2.01 Å; hydrogen bond O8-H···O6 2.10 Å	1.3
3	C2-C3-O4-H10 59°; C2-C3-C5-O6 109°; C3-C5-C7-O8 9°; C5-C7-O8-H13 80°; hydrogen bond O4-H···O8 2.02 Å	8.1

13
N#C[C@@H](O)C(=O)CO conformer 1, 0.0 kJ/mol
N 0.8334 2.4234 0.6752
C 0.9120 1.4468 0.0608
C 0.9102 0.1687 -0.6809
O 2.1943 -0.3149 -0.8926
C 0.0834 -0.8403 0.1348
O 0.6115 -1.8659 0.4855
C -1.3533 -0.5021 0.4698
O -1.8418 0.6139 -0.2332
H 0.3922 0.3449 -1.6270
H 2.2498 -1.1410 -0.3888
H -1.9587 -1.3650 0.1979
H -1.4197 -0.3833 1.5537
H -1.6133 1.4149 0.2448

13
N#C[C@@H](O)C(=O)CO conformer 2, 1.3 kJ/mol
N 1.0202 -0.0443 -2.7709
C 1.0375 -0.3447 -1.6550
C 1.0028 -0.7226 -0.2286
O 2.2608 -0.6388 0.3566
C -0.0015 0.1749 0.5068
O 0.3807 0.8068 1.4634
C -1.4271 0.2325 0.0354
O -2.2170 1.0177 0.8769
H 0.6281 -1.7501 -0.1740
H 2.1904 0.0349 1.0481
H -1.8147 -0.7902 -0.0118
H -1.4283 0.6236 -0.9871
H -1.6319 1.4004 1.5405

13
N#C[C@@H](O)C(=O)CO conformer 3, 8.1 kJ/mol
N -1.2207 1.9562 1.4533
C -0.2582 1.4866 1.0158
C 0.8920 0.7938 0.3984
O 1.4284 -0.2021 1.2264
C 0.4281 0.2149 -0.9515
O 0.8085 0.6717 -1.9971
C -0.5087 -0.9849 -0.8990
O -0.9896 -1.2753 0.4014
H 1.6751 1.5181 0.1892
H 0.7171 -0.8338 1.3973
H 0.0535 -1.8547 -1.2350
H -1.3140 -0.8127 -1.6129
H -1.7114 -0.6778 0.6136

N#CCC(=O)[C@@H](O)C(F)F

conformer	shape	ΔE (kJ/mol)
1	C2-C3-C4-O5 132°; C3-C4-C6-O7 177°; C4-C6-O7-H14 9°; C4-C6-C8-F9 71°; hydrogen bond O7-H···O5 2.02 Å	0.0
2	C2-C3-C4-O5 15°; C3-C4-C6-O7 -179°; C4-C6-O7-H14 2°; C4-C6-C8-F9 -44°; hydrogen bond O7-H···O5 2.00 Å	2.7
3	C2-C3-C4-O5 -1°; C3-C4-C6-O7 -10°; C4-C6-O7-H14 171°; C4-C6-C8-F9 -60°	7.5
4	C2-C3-C4-O5 141°; C3-C4-C6-O7 169°; C4-C6-O7-H14 10°; C4-C6-C8-F9 55°; hydrogen bond O7-H···O5 2.02 Å	7.7
5	C2-C3-C4-O5 -138°; C3-C4-C6-O7 49°; C4-C6-O7-H14 -173°; C4-C6-C8-F9 74°	10.8

15
N#CCC(=O)[C@@H](O)C(F)F conformer 1, 0.0 kJ/mol
N -3.0950 0.1006 0.7164
C -2.1379 -0.5403 0.6257
C -0.9008 -1.3109 0.5353
C 0.3274 -0.4571 0.8065
O 1.1844 -0.8226 1.5716
C 0.4966 0.8722 0.0762
O 1.6409 1.5280 0.5232
C 0.6168 0.6452 -1.4252
F -0.5819 0.2640 -1.9382
F 1.4941 -0.3596 -1.6713
H -0.8173 -1.7249 -0.4707
H -0.9086 -2.1259 1.2545
H -0.3907 1.4892 0.2449
H 2.1129 0.9019 1.0890
H 0.9592 1.5402 -1.9379

15
N#CCC(=O)[C@@H](O)C(F)F conformer 2, 2.7 kJ/mol
N -1.7852 -3.2396 -1.2951
C -1.0752 -2.3534 -1.0862
C -0.1675 -1.2357 -0.8541
C -0.7389 -0.2220 0.1173
O -1.6875 -0.4491 0.8243
C -0.0715 1.1507 0.1941
O -0.7002 1.9386 1.1531
C 1.4038 1.0397 0.5472
F 1.5761 0.1488 1.5534
F 2.1029 0.5754 -0.5238
H 0.7729 -1.6039 -0.4400
H 0.0795 -0.7528 -1.7990
H -0.1343 1.6187 -0.7947
H -1.3899 1.3869 1.5487
H 1.8149 1.9977 0.8548

15
N#CCC(=O)[C@@H](O)C(F)F conformer 3, 7.5 kJ/mol
N -0.5365 -0.8961 3.8704
C -0.1679 -0.8533 2.7768
C 0.3109 -0.8260 1.4008
C -0.0219 0.4757 0.6994
O -0.6301 1.3815 1.2065
C 0.4233 0.5897 -0.7532
O 1.2697 -0.4798 -1.0786
C -0.8211 0.6026 -1.6253
F -1.5209 -0.5432 -1.4498
F -0.4297 0.6371 -2.9268
H 1.3888 -0.9835 1.3689
H -0.1291 -1.6435 0.8279
H 0.9147 1.5602 -0.8666
H 1.4210 -0.4719 -2.0275
H -1.4712 1.4504 -1.4229

15
N#CCC(=O)[C@@H](O)C(F)F conformer 4, 7.7 kJ/mol
N 1.2173 2.1541 -1.9399
C 0.3616 1.9033 -1.2055
C -0.6895 1.5770 -0.2463
C -0.2589 0.5473 0.7868
O -0.6155 0.6494 1.9363
C 0.6161 -0.6371 0.3855
O 1.0872 -1.2929 1.5218
C -0.1759 -1.6353 -0.4519
F -0.7366 -1.0067 -1.5234
F 0.6572 -2.5767 -0.9285
H -1.0027 2.4709 0.2878
H -1.5467 1.1781 -0.7892
H 1.4498 -0.2836 -0.2272
H 0.6003 -0.9257 2.2717
H -0.9637 -2.1220 0.1221

N#CC[C@@H](O)C(=O)CB(O)O

conformer	shape	ΔE (kJ/mol)
1	C2-C3-C4-O5 62°; C3-C4-O5-H15 117°; C3-C4-C6-O7 -116°; C4-C6-C8-B9 139°; C6-C8-B9-O10 26°; hydrogen bond O5-H···O7 2.00 Å; hydrogen bond O10-H···O7 1.99 Å	0.0
2	C2-C3-C4-O5 60°; C3-C4-O5-H15 -64°; C3-C4-C6-O7 53°; C4-C6-C8-B9 79°; C6-C8-B9-O10 113°; hydrogen bond O11-H···O5 1.92 Å	10.2
3	C2-C3-C4-O5 64°; C3-C4-O5-H15 -144°; C3-C4-C6-O7 81°; C4-C6-C8-B9 131°; C6-C8-B9-O10 29°; hydrogen bond O10-H···O7 1.98 Å	24.0
4	C2-C3-C4-O5 -54°; C3-C4-O5-H15 -63°; C3-C4-C6-O7 34°; C4-C6-C8-B9 88°; C6-C8-B9-O10 120°; hydrogen bond O11-H···O5 1.95 Å	24.7

19
N#CC[C@@H](O)C(=O)CB(O)O conformer 1, 0.0 kJ/mol
N 2.1121 2.4017 -3.2442
C 1.3061 1.8980 -2.5872
C 0.2995 1.2321 -1.7637
C 0.7722 1.1078 -0.3074
O 0.9719 2.3719 0.2431
C -0.2551 0.3241 0.4942
O -0.8300 0.8914 1.4073
C -0.5191 -1.1046 0.1426
B -0.7005 -2.0554 1.4076
O -1.1371 -1.5997 2.6036
O -0.4241 -3.3721 1.2294
H 0.0980 0.2515 -2.1944
H -0.6197 1.8172 -1.7883
H 1.7082 0.5386 -0.2893
H 0.3425 2.4505 0.9731
H 0.2275 -1.4957 -0.5464
H -1.4792 -1.1287 -0.3862
H -1.2814 -0.6455 2.5818
H -0.5918 -3.8831 2.0245

19
N#CC[C@@H](O)C(=O)CB(O)O conformer 2, 10.2 kJ/mol
N 0.7690 3.4573 -2.1232
C 0.8507 2.7297 -1.2281
C 0.8433 1.7507 -0.1440
C -0.5251 1.0647 -0.0910
O -0.8230 0.3993 -1.3071
C -0.5429 0.0737 1.0756
O -0.2265 0.4929 2.1669
C -0.9143 -1.3525 0.8178
B 0.3371 -2.1461 0.2013
O 0.9643 -3.1416 0.8787
O 0.8342 -1.8318 -1.0166
H 1.0410 2.2368 0.8088
H 1.6216 1.0092 -0.3274
H -1.2936 1.8109 0.1273
H -0.8865 1.0547 -2.0089
H -1.7288 -1.3952 0.0937
H -1.2379 -1.7800 1.7644
H 0.5991 -3.2992 1.7480
H 0.3183 -1.1332 -1.4362

19
N#CC[C@@H](O)C(=O)CB(O)O conformer 3, 24.0 kJ/mol
N -0.6954 -4.3469 0.1459
C -0.7144 -3.1968 0.2551
C -0.7058 -1.7442 0.4122
C 0.7087 -1.1852 0.2411
O 1.1133 -1.4342 -1.0861
C 0.6647 0.3040 0.5891
O 0.7007 0.6155 1.7649
C 0.5112 1.3123 -0.5067
B -0.6416 2.3817 -0.2034
O -0.9619 2.7312 1.0587
O -1.3215 2.9969 -1.2082
H -1.0861 -1.4865 1.3995
H -1.3619 -1.3033 -0.3392
H 1.3709 -1.6608 0.9655
H 2.0480 -1.6428 -1.0997
H 0.4188 0.8233 -1.4738
H 1.4426 1.8893 -0.5298
H -0.4266 2.2424 1.6960
H -1.0637 2.7040 -2.0809

19
N#CC[C@@H](O)C(=O)CB(O)O conformer 4, 24.7 kJ/mol
N 1.0427 -2.4788 1.6764
C 0.0010 -2.0250 1.4668
C -1.3123 -1.4317 1.2185
C -1.2015 -0.0357 0.6123
O -0.3811 0.8321 1.3748
C -0.6733 -0.0942 -0.8268
O -0.9798 -1.0461 -1.5093
C 0.1443 1.0496 -1.3378
B 1.7153 0.8890 -1.0312
O 2.6264 0.8419 -2.0392
O 2.2012 0.8312 0.2251
H -1.8598 -1.3891 2.1600
H -1.8644 -2.0662 0.5277
H -2.2128 0.3783 0.5325
H -0.7666 0.9577 2.2441
H -0.0337 1.1100 -2.4099
H -0.1815 1.9767 -0.8626
H 2.2315 0.8524 -2.9092
H 1.5043 0.8479 0.8879

N#CC[C@@H](O)C(=O)CC(F)F

conformer	shape	ΔE (kJ/mol)
1	C2-C3-C4-O5 168°; C3-C4-O5-H15 122°; C3-C4-C6-O7 -116°; C4-C6-C8-C9 153°; C6-C8-C9-F10 174°; hydrogen bond O5-H···O7 1.97 Å	0.0
2	C2-C3-C4-O5 -73°; C3-C4-O5-H15 126°; C3-C4-C6-O7 -126°; C4-C6-C8-C9 58°; C6-C8-C9-F10 48°; hydrogen bond O5-H···O7 1.98 Å	1.8
3	C2-C3-C4-O5 63°; C3-C4-O5-H15 111°; C3-C4-C6-O7 -112°; C4-C6-C8-C9 -126°; C6-C8-C9-F10 66°; hydrogen bond O5-H···O7 2.03 Å	4.6
4	C2-C3-C4-O5 59°; C3-C4-O5-H15 -61°; C3-C4-C6-O7 23°; C4-C6-C8-C9 -50°; C6-C8-C9-F10 -169°	5.5
5	C2-C3-C4-O5 -59°; C3-C4-O5-H15 67°; C3-C4-C6-O7 29°; C4-C6-C8-C9 103°; C6-C8-C9-F10 179°	6.2

18
N#CC[C@@H](O)C(=O)CC(F)F conformer 1, 0.0 kJ/mol
N -3.0642 0.5039 0.5353
C -2.4164 -0.0898 -0.2158
C -1.5661 -0.8385 -1.1375
C -0.2403 -1.3108 -0.5150
O 0.3332 -2.2324 -1.3902
C 0.7277 -0.1591 -0.2681
O 1.7772 -0.1431 -0.8737
C 0.3557 0.9226 0.7148
C 1.5829 1.5637 1.3114
F 1.2078 2.6105 2.0866
F 2.2080 0.6671 2.1181
H -1.3651 -0.2363 -2.0233
H -2.0993 -1.7304 -1.4613
H -0.4507 -1.7802 0.4522
H 1.2071 -1.8820 -1.6154
H -0.2247 1.6852 0.1916
H -0.2737 0.5371 1.5155
H 2.3011 1.9127 0.5747

18
N#CC[C@@H](O)C(=O)CC(F)F conformer 2, 1.8 kJ/mol
N 0.9865 1.4511 2.7653
C 0.8712 1.5537 1.6196
C 0.6725 1.6139 0.1719
C 1.0566 0.2939 -0.5107
O 2.4446 0.1575 -0.5201
C 0.4238 -0.9148 0.1714
O 1.1395 -1.8170 0.5396
C -1.0721 -0.9706 0.4062
C -1.9023 -0.8400 -0.8465
F -1.4310 -1.6735 -1.8068
F -1.8263 0.4251 -1.3516
H 1.3018 2.3967 -0.2463
H -0.3664 1.8666 -0.0323
H 0.6713 0.3342 -1.5345
H 2.6364 -0.6986 -0.1119
H -1.2859 -1.9309 0.8696
H -1.3666 -0.1815 1.1004
H -2.9537 -1.0660 -0.6834

18
N#CC[C@@H](O)C(=O)CC(F)F conformer 3, 4.6 kJ/mol
N -0.8798 3.9739 -0.7881
C -0.6120 2.9361 -0.3567
C -0.3003 1.6093 0.1684
C 0.5718 0.8223 -0.8252
O 1.8014 1.4529 -1.0013
C 0.7691 -0.5911 -0.3077
O 1.8662 -0.9479 0.0604
C -0.4141 -1.5305 -0.2657
C -0.5772 -2.1027 1.1202
F -0.9043 -1.0968 1.9798
F -1.5997 -2.9877 1.1315
H -1.2368 1.0934 0.3786
H 0.2431 1.7130 1.1071
H 0.0483 0.7634 -1.7852
H 2.4639 0.8763 -0.5971
H -0.2151 -2.3489 -0.9574
H -1.3432 -1.0451 -0.5589
H 0.3186 -2.5901 1.4972

18
N#CC[C@@H](O)C(=O)CC(F)F conformer 4, 5.5 kJ/mol
N 0.2334 -0.1713 4.0575
C -0.3043 -0.4858 3.0832
C -0.8830 -0.8367 1.7884
C -0.1653 -0.0528 0.6923
O 1.2227 -0.3155 0.6619
C -0.7310 -0.4182 -0.6757
O -1.8460 -0.8710 -0.7725
C 0.1443 -0.1842 -1.8856
C 0.7400 1.2013 -1.9320
F 1.3083 1.4028 -3.1451
F -0.2518 2.1270 -1.7916
H -1.9464 -0.6098 1.7754
H -0.7611 -1.9051 1.6175
H -0.3523 1.0189 0.8358
H 1.6039 -0.0502 1.5044
H 0.9636 -0.9035 -1.8723
H -0.4628 -0.3387 -2.7742
H 1.4879 1.3927 -1.1674

N#CC[C@@H](O)C(=O)CC1CCC1

conformer	shape	ΔE (kJ/mol)
1	C2-C3-C4-O5 164°; C3-C4-O5-H16 125°; C3-C4-C6-O7 -120°; C4-C6-C8-C9 166°; C6-C8-C9-C10 -173°; hydrogen bond O5-H···O7 1.95 Å	0.0
2	C2-C3-C4-O5 164°; C3-C4-O5-H16 123°; C3-C4-C6-O7 -118°; C4-C6-C8-C9 60°; C6-C8-C9-C10 167°; hydrogen bond O5-H···O7 1.93 Å	0.2
3	C2-C3-C4-O5 -73°; C3-C4-O5-H16 126°; C3-C4-C6-O7 -127°; C4-C6-C8-C9 176°; C6-C8-C9-C10 71°; hydrogen bond O5-H···O7 1.97 Å	1.1
4	C2-C3-C4-O5 162°; C3-C4-O5-H16 124°; C3-C4-C6-O7 -120°; C4-C6-C8-C9 64°; C6-C8-C9-C10 164°; hydrogen bond O5-H···O7 1.93 Å	3.7
5	C2-C3-C4-O5 -70°; C3-C4-O5-H16 126°; C3-C4-C6-O7 -127°; C4-C6-C8-C9 55°; C6-C8-C9-C10 165°; hydrogen bond O5-H···O7 1.97 Å	4.0